Calculated bond dissociation enthalpies (isolated molecules, 298.15 K, from a machine-learned potential, ±0.5 kcal/mol)

**CC(=O)OCBCl**

bond: radicals formed | bond dissociation enthalpy (kcal/mol)
C-C: [CH3] + O=[C]OCBCl | 94.2
C-O: C[C]=O + [O]CBCl | 97.7
C-O: CC([O])=O + [CH2]BCl | 77.8
C-B: [CH2]OC(C)=O + [BH]Cl | 99.7
B-Cl: [BH]COC(C)=O + [Cl] | 124.7
C-H: [CH2]C(=O)OCBCl + [H] | 98.5
C-H: CC(=O)O[CH]BCl + [H] | 84.5
B-H: CC(=O)OC[B]Cl + [H] | 104.8

**CCCC(N)C[N+](=O)[O-]**

C-C: [CH3] + [CH2]CC(N)C[N+](=O)[O-] | 89.5
C-C: [CH2]C + [CH2]C(N)C[N+](=O)[O-] | 89.9
C-C: [CH2]CC + N[CH]C[N+](=O)[O-] | 79.7
C-N: CCC[CH]C[N+](=O)[O-] + [NH2] | 86.2
C-C: CCC[CH]N + [CH2][N+](=O)[O-] | 84.4
C-H: [CH2]CCC(N)C[N+](=O)[O-] + [H] | 101.7
C-H: C[CH]CC(N)C[N+](=O)[O-] + [H] | 98.3
C-H: CC[CH]C(N)C[N+](=O)[O-] + [H] | 99.9
C-H: CCC[C](N)C[N+](=O)[O-] + [H] | 88.4
N-H: CCCC([NH])C[N+](=O)[O-] + [H] | 102.0
C-H: CCCC(N)[CH][N+](=O)[O-] + [H] | 96.7
C-N: [CH2]C(N)CCC + O=[N+][O-] | 62.8